**Computed reaction enthalpies from bond strengths (isolated molecules, 298.15 K, bond dissociation enthalpies in kcal/mol, from a machine-learned potential, ±0.5 kcal/mol)**

CCC(C)S(C)=O + Cl -> CC(CCCl)S(C)=O + [H][H]
Broken: C-H in CCC(C)S(C)=O 101.2, Cl-H in Cl 103.0
Formed: C-Cl in CC(CCCl)S(C)=O 85.3, H-H in [H][H] 104.1
ΔH = 204.2 - 189.4 = 14.8 kcal/mol

CCC(C)SC + C -> CSC + CCCC
Broken: S-C in CCC(C)SC 71.5, C-H in C 104.7
Formed: S-C in CSC 72.8, C-H in CCCC 98.7
ΔH = 176.2 - 171.5 = 4.7 kcal/mol

CCC(C)[N+](=O)[O-] + BrBr -> Br + CC(Br)C(C)[N+](=O)[O-]
Broken: H-C in CCC(C)[N+](=O)[O-] 99.4, Br-Br in BrBr 46.0
Formed: H-Br in Br 87.2, C-Br in CC(Br)C(C)[N+](=O)[O-] 69.0
ΔH = 145.4 - 156.2 = -10.8 kcal/mol